# Geometry (computed, isolated molecules, Å, at the energy minimum)

25
C9H14O2
O 3.472 -0.160 0.669
C 3.738 -2.500 0.608
C 1.560 -1.378 0.033
H 1.112 -2.340 -0.157
H -0.660 -0.837 -1.539
H -3.378 -0.010 -0.578
H -4.024 2.047 0.680
H 4.098 -2.529 1.635
H -1.909 0.987 1.493
C -2.938 0.914 -0.956
C -1.427 0.968 -0.636
H -3.092 3.038 -0.455
H -3.249 1.060 -1.988
H -1.153 -1.026 0.126
H -1.121 2.499 1.000
C -3.142 2.072 0.045
H 2.792 0.545 0.511
C 2.863 -1.312 0.420
O 1.246 0.949 0.077
H -0.923 1.660 -1.311
C -1.782 1.700 0.676
C -0.665 -0.333 -0.567
C 0.772 -0.177 -0.129
H 4.607 -2.419 -0.043
H 3.203 -3.418 0.385

Structure: C/C(O)=C/C(=O)CC1CCC1